Proton affinities (computed, isolated molecules, 298.15 K, machine-learned potential, ±0.02 eV)

**SC1C=CCCC1**

ion formed: atom | proton affinity (eV)
[SH2+]C1C=CCCC1: S | 8.466

**C#CCC(O)CCN**

C#CCC(O)CC[NH3+]: N | 9.920

**C#CCC=CCC#N**

C#CCC=CCC#[NH+]: N | 8.257

**C#CCC(=O)CCO**

C#CCC(=[OH+])CCO: O | 8.801

**OB(O)c1cnccn1**

OB(O)c1cncc[nH+]1: N | 9.694
OB(O)c1c[nH+]ccn1: N | 9.427

**CC(=O)Nc1cncs1**

CC(=O)Nc1c[nH+]cs1: N | 9.690
CC(=[OH+])Nc1cncs1: O | 8.879

**CN(C)C1C2CC21**

C[NH+](C)C1C2CC21: N | 9.993

**C#CPC**

C#C[PH2+]C: P | 8.978